A distorted molecule: calculated positions (Å) and forces (meV/Å, ±9); atoms in the order of the SMILES, hydrogens last

CN(C)CSCc1ccc(Cl)cc1

Energy above the relaxed shape: 540 meV

atom x y z Fx Fy Fz
C1 1.613 -1.997 -0.632 1202 -3584 1864
N2 0.656 -1.322 -1.373 -1053 680 -1158
C3 0.540 -1.875 -2.699 -1261 -1163 -441
C4 1.001 0.060 -1.424 142 1384 -164
S5 -0.289 1.166 -2.053 -699 -488 664
C6 -1.612 0.724 -0.800 -633 1119 -924
C7 -1.213 0.998 0.609 780 -1403 845
C8 -1.092 2.291 1.080 -583 922 -517
C9 -0.705 2.581 2.383 29 -2624 -186
C10 -0.409 1.497 3.217 -87 -221 -942
Cl11 0.122 1.800 4.817 88 18 464
C12 -0.480 0.157 2.756 126 1480 629
C13 -0.861 -0.106 1.480 -868 2728 -1925
H14 1.664 -1.664 0.415 -36 97 -394
H15 2.638 -2.037 -1.038 -36 532 -164
H16 1.344 -3.113 -0.593 150 1433 72
H17 1.464 -1.861 -3.250 833 76 -233
H18 -0.177 -1.290 -3.273 -71 -49 55
H19 0.188 -2.949 -2.695 309 1164 299
H20 1.220 0.405 -0.414 142 -92 40
H21 1.871 0.309 -2.071 -149 -318 232
H22 -1.883 -0.325 -0.945 -14 291 -48
H23 -2.470 1.415 -1.086 932 -1028 225
H24 -1.370 3.125 0.411 284 -516 367
H25 -0.639 3.553 2.734 124 1635 601
H26 -0.220 -0.622 3.410 296 -802 810
H27 -0.929 -1.054 1.032 52 -1272 -70